Computed conformers of CC(C)(COC(F)(F)F)[C@@H]1CCO[C@@H]1/C=N\O (gas phase, atoms numbered as in the SMILES, hydrogens last, ±0.4 kJ/mol)

| conformer | shape | relative energy (kJ/mol) |
| --- | --- | --- |
| 1 | C1-C2-C4-O5 -177°; C2-C4-O5-C6 -170°; C4-O5-C6-F7 63°; C1-C2-C10-C11 55°; O13-C14-C15-N16 129° | 0.0 |
| 2 | C1-C2-C4-O5 -175°; C2-C4-O5-C6 173°; C4-O5-C6-F7 -62°; C1-C2-C10-C11 70°; O13-C14-C15-N16 157° | 0.3 |
| 3 | C1-C2-C4-O5 -60°; C2-C4-O5-C6 176°; C4-O5-C6-F7 60°; C1-C2-C10-C11 53°; O13-C14-C15-N16 128° | 2.3 |
| 4 | C1-C2-C4-O5 64°; C2-C4-O5-C6 -175°; C4-O5-C6-F7 -59°; C1-C2-C10-C11 -52°; O13-C14-C15-N16 135° | 3.6 |
| 5 | C1-C2-C4-O5 -60°; C2-C4-O5-C6 -179°; C4-O5-C6-F7 -61°; C1-C2-C10-C11 175°; O13-C14-C15-N16 124° | 5.2 |